**Proton affinities (computed, isolated molecules, 298.15 K, ±0.5 kcal/mol)**

N#Cc1ccc(-n2ccnn2)cc1

ion formed: atom, proton affinity (kcal/mol)
N#Cc1ccc(-n2cc[nH+]n2)cc1: N, 214.0
[NH+]#Cc1ccc(-n2ccnn2)cc1: N, 193.0

Nc1ccc(-c2cnn[nH]2)cc1

Nc1ccc(-c2c[nH+]n[nH]2)cc1: N, 225.7
Nc1ccc(-c2cn[nH+][nH]2)cc1: N, 216.1
[NH3+]c1ccc(-c2cnn[nH]2)cc1: N, 203.5

Nc1ccc(-n2ccnn2)cc1

Nc1ccc(-n2cc[nH+]n2)cc1: N, 226.0
Nc1ccc(-n2ccn[nH+]2)cc1: N, 216.8
[NH3+]c1ccc(-n2ccnn2)cc1: N, 205.9

Nn1ccnn1

Nn1cc[nH+]n1: N, 215.8
Nn1ccn[nH+]1: N, 204.2
[NH3+]n1ccnn1: N, 183.2

O=C(O)Cn1ccnn1

O=C(O)Cn1cc[nH+]n1: N, 218.9
O=C(O)Cn1ccn[nH+]1: N, 209.6

On1ccnn1

On1cc[nH+]n1: N, 212.2
On1ccn[nH+]1: N, 197.9
[OH2+]n1ccnn1: O, 149.0

Sc1cnn[nH]1

Sc1c[nH+]n[nH]1: N, 212.4
Sc1cn[nH+][nH]1: N, 202.2
[SH2+]c1cnn[nH]1: S, 167.2

[SiH3]n1ccnn1

[SiH3]n1cc[nH+]n1: N, 218.5
[SiH3]n1ccn[nH+]1: N, 207.9

c1cn(C2CO2)nn1

c1cn(C2CO2)n[nH+]1: N, 217.0
c1cn(C2CO2)[nH+]n1: N, 206.0

c1coc(-c2cnn[nH]2)c1

c1coc(-c2c[nH+]n[nH]2)c1: N, 218.9
c1coc(-c2cn[nH+][nH]2)c1: N, 209.0

c1csc(-c2cnn[nH]2)c1

c1csc(-c2c[nH+]n[nH]2)c1: N, 219.2
c1csc(-c2cn[nH+][nH]2)c1: N, 209.3

c1csc(-n2ccnn2)c1

c1csc(-n2cc[nH+]n2)c1: N, 218.8